# Bond dissociation enthalpies (calculated, isolated molecules, 298.15 K, ±0.5 kcal/mol)

## CC(=O)Nc1nc(C(=O)O)c[nH]1

bond: radicals formed; bond dissociation enthalpy (kcal/mol)
C-H: CC(=O)Nc1nc(C(=O)O)[c][nH]1 + [H]; 122.8
C-N: CC([NH])=O + O=C(O)c1c[nH][c]n1; 121.7
C-C: CC(=O)Nc1n[c]c[nH]1 + O=[C]O; 113.4
O-H: CC(=O)Nc1nc(C([O])=O)c[nH]1 + [H]; 110.5
C-O: CC(=O)Nc1nc([C]=O)c[nH]1 + [OH]; 110.1
C-H: [CH2]C(=O)Nc1nc(C(=O)O)c[nH]1 + [H]; 97.9
N-H: CC(=O)[N]c1nc(C(=O)O)c[nH]1 + [H]; 94.7
N-H: CC(=O)NC1=NC(C(=O)O)=C[N]1 + [H]; 93.2
C-C: [CH3] + O=[C]Nc1nc(C(=O)O)c[nH]1; 92.4
C-N: C[C]=O + [NH]c1nc(C(=O)O)c[nH]1; 82.7

## CC(=O)Nc1nc(C=O)c[nH]1

C-H: CC(=O)Nc1nc(C=O)[c][nH]1 + [H]; 122.1
C-N: CC([NH])=O + O=Cc1c[nH][c]n1; 121.3
C-C: CC(=O)Nc1n[c]c[nH]1 + [CH]=O; 105.9
C-H: [CH2]C(=O)Nc1nc(C=O)c[nH]1 + [H]; 97.8
N-H: CC(=O)[N]c1nc(C=O)c[nH]1 + [H]; 94.9
C-C: [CH3] + O=[C]Nc1nc(C=O)c[nH]1; 92.0
N-H: CC(=O)NC1=NC(C=O)=C[N]1 + [H]; 91.9
C-H: CC(=O)Nc1nc([C]=O)c[nH]1 + [H]; 91.7
C-N: C[C]=O + [NH]c1nc(C=O)c[nH]1; 82.8

## CC(=O)Nc1nc(Cc2ccccc2)c[nH]1

C-H: CC(=O)Nc1nc(Cc2ccccc2)[c][nH]1 + [H]; 121.4
C-N: CC([NH])=O + [c]1nc(Cc2ccccc2)c[nH]1; 120.5
C-H: CC(=O)Nc1nc(Cc2cc[c]cc2)c[nH]1 + [H]; 112.8
C-H: CC(=O)Nc1nc(Cc2[c]cccc2)c[nH]1 + [H]; 112.7
C-H: CC(=O)Nc1nc(Cc2c[c]ccc2)c[nH]1 + [H]; 112.4
C-C: CC(=O)Nc1n[c]c[nH]1 + [CH2]c1ccccc1; 98.0
C-H: [CH2]C(=O)Nc1nc(Cc2ccccc2)c[nH]1 + [H]; 97.6
C-C: [CH2]c1c[nH]c(NC(C)=O)n1 + [c]1ccccc1; 91.6
N-H: CC(=O)[N]c1nc(Cc2ccccc2)c[nH]1 + [H]; 91.4
C-C: [CH3] + O=[C]Nc1nc(Cc2ccccc2)c[nH]1; 91.1
N-H: CC(=O)NC1=NC(Cc2ccccc2)=C[N]1 + [H]; 88.6
C-H: CC(=O)Nc1nc([CH]c2ccccc2)c[nH]1 + [H]; 82.2
C-N: C[C]=O + [NH]c1nc(Cc2ccccc2)c[nH]1; 80.3

## CC(=O)Nc1nc(F)c[nH]1

C-F: CC(=O)Nc1n[c]c[nH]1 + [F]; 129.8
C-H: CC(=O)Nc1nc(F)[c][nH]1 + [H]; 122.9
C-N: CC([NH])=O + Fc1c[nH][c]n1; 121.6
C-H: [CH2]C(=O)Nc1nc(F)c[nH]1 + [H]; 97.7
C-C: [CH3] + O=[C]Nc1nc(F)c[nH]1; 91.7
N-H: CC(=O)[N]c1nc(F)c[nH]1 + [H]; 90.8
N-H: CC(=O)NC1=NC(F)=C[N]1 + [H]; 86.7
C-N: C[C]=O + [NH]c1nc(F)c[nH]1; 79.2

## CC(=O)Nc1nc(OC(C)=O)c[nH]1

C-H: CC(=O)Nc1nc(OC(C)=O)[c][nH]1 + [H]; 122.2
C-N: CC([NH])=O + CC(=O)Oc1c[nH][c]n1; 121.2
C-O: CC(=O)Nc1n[c]c[nH]1 + CC([O])=O; 105.8
C-H: [CH2]C(=O)Oc1c[nH]c(NC(C)=O)n1 + [H]; 97.9
C-H: [CH2]C(=O)Nc1nc(OC(C)=O)c[nH]1 + [H]; 97.6
C-C: CC(=O)Nc1nc(O[C]=O)c[nH]1 + [CH3]; 95.0
C-C: [CH3] + CC(=O)Oc1c[nH]c(N[C]=O)n1; 91.4
N-H: CC(=O)[N]c1nc(OC(C)=O)c[nH]1 + [H]; 90.9
N-H: CC(=O)NC1=NC(OC(C)=O)=C[N]1 + [H]; 87.3
C-N: C[C]=O + CC(=O)Oc1c[nH]c([NH])n1; 79.7
C-O: CC(=O)Nc1nc([O])c[nH]1 + C[C]=O; 68.1

## CC(=O)Nc1nc(S(C)(=O)=O)c[nH]1

C-H: CC(=O)Nc1nc(S(C)(=O)=O)[c][nH]1 + [H]; 123.2
C-N: CC([NH])=O + CS(=O)(=O)c1c[nH][c]n1; 121.9
C-H: [CH2]S(=O)(=O)c1c[nH]c(NC(C)=O)n1 + [H]; 104.6
C-H: [CH2]C(=O)Nc1nc(S(C)(=O)=O)c[nH]1 + [H]; 97.9
N-H: CC(=O)[N]c1nc(S(C)(=O)=O)c[nH]1 + [H]; 96.0
N-H: CC(=O)NC1=NC(S(C)(=O)=O)=C[N]1 + [H]; 93.9
C-C: [CH3] + CS(=O)(=O)c1c[nH]c(N[C]=O)n1; 92.3
C-S: CC(=O)Nc1n[c]c[nH]1 + C[S](=O)=O; 88.0
C-N: C[C]=O + CS(=O)(=O)c1c[nH]c([NH])n1; 83.6
C-S: CC(=O)Nc1nc([S](=O)=O)c[nH]1 + [CH3]; 73.1

## CC(=O)Nc1nc([N+](=O)[O-])c[nH]1

C-H: CC(=O)Nc1nc([N+](=O)[O-])[c][nH]1 + [H]; 123.3
C-N: CC([NH])=O + O=[N+]([O-])c1c[nH][c]n1; 122.6
C-H: [CH2]C(=O)Nc1nc([N+](=O)[O-])c[nH]1 + [H]; 97.9
N-H: CC(=O)[N]c1nc([N+](=O)[O-])c[nH]1 + [H]; 96.9
N-H: CC(=O)NC1=NC([N+](=O)[O-])=C[N]1 + [H]; 93.4
C-C: [CH3] + O=[C]Nc1nc([N+](=O)[O-])c[nH]1; 92.7
C-N: C[C]=O + [NH]c1nc([N+](=O)[O-])c[nH]1; 83.9
C-N: CC(=O)Nc1n[c]c[nH]1 + O=[N+][O-]; 77.0

## CC(=O)Nc1ncc[nH]1

C-H: CC(=O)Nc1nc[c][nH]1 + [H]; 120.9
C-N: CC([NH])=O + [c]1ncc[nH]1; 120.8
C-H: CC(=O)Nc1n[c]c[nH]1 + [H]; 118.1
C-H: [CH2]C(=O)Nc1ncc[nH]1 + [H]; 97.7
N-H: CC(=O)[N]c1ncc[nH]1 + [H]; 92.8
C-C: [CH3] + O=[C]Nc1ncc[nH]1; 91.3
N-H: CC(=O)NC1=NC=C[N]1 + [H]; 90.2
C-N: C[C]=O + [NH]c1ncc[nH]1; 81.2